Geometry, computed (gas phase, Å, at the energy minimum):

25
C8H12O5
H -2.2986 3.1374 1.3502
H -2.7421 -0.1107 -0.4587
C 2.1013 -2.0087 -1.4920
C -1.5827 2.3758 1.6570
O 2.6595 0.0685 -0.3786
C 2.6744 -0.6230 -1.3622
H -0.8026 -0.3224 1.8888
O 1.7191 -3.6623 0.1688
H -3.5278 1.4049 -0.0239
H -0.6262 2.8639 1.8441
C -0.4396 0.2526 1.0343
H 0.4960 0.7206 1.3540
H -1.9327 1.9490 2.5988
H 3.5928 0.6434 -2.3763
O 0.6210 -1.7792 0.4963
O -0.2708 -0.6007 -1.2186
C 1.4742 -2.5683 -0.2390
H 2.8972 -2.6930 -1.7767
O 3.2402 -0.2443 -2.5187
C -1.4578 1.2940 0.5921
C -2.8123 0.6550 0.3118
H 1.3657 -1.9925 -2.2937
C -0.0472 -0.7050 -0.0466
H -3.2106 0.1970 1.2196
H -1.0905 1.7480 -0.3306
SMILES: CC(C)CC(=O)OC(=O)CC(=O)O